## Hydrolysis of the C(=O)-N bond with O by substituent, calculated (isolated molecules, 298.15 K, ±4 kJ/mol)

substituent	molecule	product	reaction enthalpy (kJ/mol)
cyano	CC(=O)C(N)C(=O)NCC#N	CC(=O)C(N)C(=O)O + N#CCN	24.2
nitro	CC(=O)C(N)C(=O)NC[N+](=O)[O-]	CC(=O)C(N)C(=O)O + NC[N+](=O)[O-]	27.7
vinyl	C=CCNC(=O)C(N)C(C)=O	C=CCN + CC(=O)C(N)C(=O)O	34.7
aminomethyl	CC(=O)C(N)C(=O)NCCN	CC(=O)C(N)C(=O)O + NCCN	38.0
benzyl	CC(=O)C(N)C(=O)NCCc1ccccc1	CC(=O)C(N)C(=O)O + NCCc1ccccc1	41.4